Conformers of COc1nc(O)ncc1Cc1cc([N+](=O)[O-])cc(/C=N\O)c1C (computed, gas phase, atoms numbered as in the SMILES, hydrogens last, machine-learned potential, ±0.1 kcal/mol)

conformer: shape, energy above the lowest (kcal/mol)
- 1: C1-O2-C3-N4 0°; N4-C5-O6-H27 180°; C8-C9-C10-C11 -7°; C9-C10-C11-C12 97°; C12-C13-N14-O15 1°, 0.00
- 2: C1-O2-C3-N4 -2°; N4-C5-O6-H27 -180°; C8-C9-C10-C11 114°; C9-C10-C11-C12 107°; C12-C13-N14-O15 179°, 0.08
- 3: C1-O2-C3-N4 1°; N4-C5-O6-H27 180°; C8-C9-C10-C11 -47°; C9-C10-C11-C12 114°; C12-C13-N14-O15 0°, 0.18
- 4: C1-O2-C3-N4 0°; N4-C5-O6-H27 180°; C8-C9-C10-C11 40°; C9-C10-C11-C12 -114°; C12-C13-N14-O15 -2°, 0.45
- 5: C1-O2-C3-N4 1°; N4-C5-O6-H27 0°; C8-C9-C10-C11 -112°; C9-C10-C11-C12 -105°; C12-C13-N14-O15 3°, 1.08